Calculated geometry (gas phase, Å, at the energy minimum)

30
C9H14BrN3O3
C 0.92 -0.04 -0.01
H -0.71 -0.64 1.36
C 0.53 0.15 -1.48
N 4.16 1.57 2.38
H 1.90 -0.51 0.03
H -2.11 -2.79 -1.77
N 1.03 1.24 0.68
C 3.48 1.16 1.35
H -3.66 -1.10 -1.68
O -2.09 -0.31 -0.56
Br 4.36 0.47 -0.13
C -1.05 -1.27 -0.68
C -1.58 -2.68 -0.83
C 2.08 1.42 1.55
H -0.57 1.51 2.05
H -2.25 -2.92 -0.00
O -0.25 -0.99 -1.81
C -0.14 -1.03 0.52
H -3.55 0.66 -1.55
H -0.96 1.70 0.34
C -0.21 1.89 1.10
H 1.38 0.18 -2.15
H -2.43 -0.22 -2.61
O 3.23 2.10 3.23
N 1.96 1.99 2.72
H 0.33 -1.96 0.83
H -0.05 1.07 -1.60
H -0.74 -3.38 -0.82
C -2.98 -0.25 -1.67
H -0.04 2.96 1.20
SMILES: CO[C@]1(C)C[C@H](N(C)c2nonc2Br)CO1